Computed enthalpies of isomers (isolated molecules, 298.15 K)

C4H6Br2O (±0.17 kcal/mol):

isomer,relative enthalpy (kcal/mol)
Br[C@@H]1CO[C@H](Br)C1,1.0
Br[C@@H]1CO[C@@H](Br)C1,0.0

C8H14ClF3N2O (±0.7 kcal/mol):

isomer,relative enthalpy (kcal/mol)
C[C@@H](O)C[C@@H]1C[C@@](N)(C(F)(F)F)[C@H](Cl)N1,0.0
CN(C)[C@@]1(Cl)CC[C@@](N)(OC(F)(F)F)C1,1.8

C10H11FS2 (±0.2 kcal/mol):

isomer,relative enthalpy (kcal/mol)
C=C[C@@H](S/C=C\CF)c1cccs1,0.0
C=C[C@@H](S/C=C/CF)c1cccs1,0.0

C5H7NO2 (±0.4 kcal/mol):

isomer,relative enthalpy (kcal/mol)
COc1cc(C)no1,29.5
N#C[C@@H]1O[C@@H]1CCO,29.0
CC(=O)NCC=C=O,0.0

C10H8N2O3 (±0.7 kcal/mol):

isomer,relative enthalpy (kcal/mol)
CC(=O)Oc1ccnc(-c2ccco2)n1,28.8
C=C/C=C(\C(=O)c1ccncc1)[N+](=O)[O-],115.8
O=C(O)Cc1cc(-c2ccncc2)on1,39.7
CC(=O)c1cccc2cc([N+](=O)[O-])[nH]c12,71.7
Nc1ccc(-c2ccc([N+](=O)[O-])o2)cc1,92.7
C#Cc1nc(OC(C)=O)cc(C(C)=O)n1,56.5
O=C(O)c1cc(NO)c2cnccc2c1,39.5
CC(=O)Oc1ccc2nc(C=O)[nH]c2c1,10.4
C#Cc1cccc(C(=O)NC[N+](=O)[O-])c1,108.7
O=[N+]([O-])[C@@H](O)c1nccc2ccccc12,75.4
CC(=O)N(C(=O)O)c1ccc(C#N)cc1,0.0
O=[N+]([O-])c1ccc2ccc(CO)cc2n1,82.5

C10H15N3 (±0.6 kcal/mol):

isomer,relative enthalpy (kcal/mol)
c1[nH]nc2c1CCN[C@@H]1CCC[C@@H]21,0.0
C(=C\C1CCCCC1)/c1nnc[nH]1,2.9
CN(C)[C@@H]1CN1c1ccc(N)cc1,24.8
C/N=C(\Cc1ccncc1)N(C)C,9.2

C13H13N5O4S (±1 kcal/mol):

isomer,relative enthalpy (kcal/mol)
CSc1nc(N)c2c(n1)C[C@@H]([N+](=O)[O-])[C@@H]2C(=O)Nc1ccco1,61.0
CC(=O)Nc1cc(C(=O)O)c(NCC(=O)Nc2ccsc2)nn1,0.0
CCc1nccc(/N=N/c2ccnc(S(C)(=O)=O)c2)c1[N+](=O)[O-],123.0
CCOCCc1cnc2sc(Oc3n[nH]cc3C(=O)O)nc2n1,27.5
CC(=O)Nc1ccc(C#N)c(CO)c1NS(=O)(=O)c1c[nH]cn1,10.2
NCc1ncc(CSc2cccnc2)c(C[N+](=O)[O-])c1[N+](=O)[O-],147.3
C#CS[C@@H](C#N)C(=O)c1cc(OC)c([C@H](N(C)C)[N+](=O)[O-])nn1,176.1

C8H13N3O (±0.5 kcal/mol):

isomer,relative enthalpy (kcal/mol)
CC(C)(C)c1cc(C(N)=O)[nH]n1,0.0
C[C@@H]1CC[C@@H](NO)c2[nH]cnc21,37.6